## Deprotonation enthalpy by substituent, calculated (gas phase, 298.15 K, from a machine-learned potential, ±0.018 eV)

| substituent | molecule | product | deprotonation enthalpy (eV) |
| --- | --- | --- | --- |
| 4-nitrophenyl | O=C(Cl)Cc1ccc([N+](=O)[O-])cc1 | O=C(Cl)[CH-]c1ccc([N+](=O)[O-])cc1 | 13.903 |
| cyano | N#CCC(=O)Cl | N#C[CH-]C(=O)Cl | 13.975 |
| methylsulfonyl | CS(=O)(=O)CC(=O)Cl | CS(=O)(=O)[CH-]C(=O)Cl | 14.029 |
| 4-chlorophenyl | O=C(Cl)Cc1ccc(Cl)cc1 | O=C(Cl)[CH-]c1ccc(Cl)cc1 | 14.359 |
| dihydroxyboryl | O=C(Cl)CB(O)O | O=C(Cl)[CH-]B(O)O | 14.431 |
| ethynyl | C#CCC(=O)Cl | C#C[CH-]C(=O)Cl | 14.508 |
| 2-hydroxyethyl | O=C(Cl)CCCO | O=C(Cl)[CH-]CCO | 15.080 |
| dimethylamino | CN(C)CC(=O)Cl | CN(C)[CH-]C(=O)Cl | 15.171 |